# Molecules in contact (calculated, isolated molecules, best geometry found, against the relaxed molecules far apart, from a machine-learned potential, ±0.4 kJ/mol)

pair	binding energy (kJ/mol)	closest contact
O=C(S)CCO with fluoromethane, CF	12	H···F 2.12 Å
methanethiol, CS with 2-hydroxypyridine, Oc1ccccn1	21	S···H 2.36 Å
C=C=C[S@@](C)=O with tetrahydrofuran, C1CCOC1	27	H···O 2.49 Å

17
O=C(S)CCO and CF, binding energy 12 kJ/mol
O -1.6719 0.9990 -0.5330
C -1.7749 -0.1883 -0.3448
S -3.3441 -1.0195 -0.2323
C -0.5882 -1.0940 -0.1393
C 0.0847 -0.7743 1.1982
O 1.2918 -1.4839 1.3528
H -4.0610 0.0982 -0.3982
H -0.8731 -2.1441 -0.1704
H 0.1183 -0.8941 -0.9451
H -0.5622 -1.0760 2.0205
H 0.2420 0.3040 1.2723
H 1.9280 -1.0895 0.7502
C 1.8148 1.7433 -0.7706
F 2.2834 0.4307 -0.6825
H 2.2025 2.1758 -1.6878
H 0.7282 1.7217 -0.7821
H 2.1818 2.2910 0.0923

18
CS and Oc1ccccn1, binding energy 21 kJ/mol
C -3.8807 1.7195 -0.2421
S -2.0733 1.8050 -0.2305
H -4.2721 1.9790 -1.2207
H -4.2270 2.4529 0.4807
H -4.2315 0.7372 0.0568
H -1.8347 0.8549 -1.1375
O -0.2392 -0.2236 1.6579
C 0.7750 -0.5020 0.8233
C 1.8392 -1.2660 1.3170
C 2.8818 -1.5466 0.4588
C 2.8390 -1.0656 -0.8512
C 1.7387 -0.3226 -1.2324
N 0.7119 -0.0391 -0.4161
H -0.8683 0.3450 1.1821
H 1.8205 -1.6083 2.3400
H 3.7236 -2.1315 0.8018
H 3.6364 -1.2613 -1.5514
H 1.6607 0.0732 -2.2365

25
C=C=C[S@@](C)=O and C1CCOC1, binding energy 27 kJ/mol
C 2.0027 1.3802 -1.8554
C 1.2659 0.3045 -1.8917
C 0.4873 -0.7444 -1.8927
S -1.2646 -0.5156 -1.6877
C -1.7567 -1.5679 -3.0578
O -1.6580 -1.2464 -0.4573
H 2.3005 1.8839 -2.7638
H 2.3151 1.7645 -0.8936
H 0.8489 -1.7663 -1.9020
H -1.3491 -2.5635 -2.8930
H -2.8433 -1.6029 -3.0537
H -1.3907 -1.1395 -3.9887
C -0.9250 0.7037 2.2635
C 0.1233 -0.2084 2.9004
C 1.1135 -0.3498 1.7605
O 1.1818 0.9473 1.1714
C -0.0838 1.5972 1.3466
H -1.4878 1.2823 2.9926
H -1.6165 0.1083 1.6709
H 0.6010 0.2776 3.7516
H -0.2867 -1.1633 3.2223
H 2.1202 -0.6207 2.0720
H 0.7489 -1.0771 1.0284
H 0.1086 2.5769 1.7854
H -0.5557 1.7395 0.3719